Calculated geometry and vibrations (gas phase, Å, at the energy minimum)

N=C(CC(F)F)OCN, C4H8F2N2O:

Harmonic vibrations (cm^-1): 32, 70, 86, 104, 165, 235, 343, 389, 390, 442, 484, 559, 615, 699, 799, 858, 908, 936, 938, 977, 1077, 1114, 1120, 1154, 1196, 1243, 1261, 1315, 1377, 1385, 1407, 1434, 1449, 1468, 1517, 1679, 1715, 3074, 3094, 3125, 3143, 3154, 3533, 3537, 3628
Zero-point energy: 3.672 eV
Entropy at 298.15 K (vibrations below 60 cm^-1 counted as 60): 408.9 J/(mol K)
Rotational constants (GHz): 2.796, 0.822, 0.735

17
N=C(CC(F)F)OCN
N 0.6332 1.2795 -1.3855
C 0.0516 0.7658 -0.3822
C -1.2697 1.1562 0.2220
C -2.2334 -0.0020 0.2701
F -2.5377 -0.4021 -0.9921
F -3.3932 0.4035 0.8507
O 0.5990 -0.2499 0.3058
C 1.8921 -0.7149 -0.1794
N 2.3473 -1.8074 0.5963
H 0.0626 2.0193 -1.7782
H -1.1075 1.4959 1.2448
H -1.7277 1.9601 -0.3499
H -1.8580 -0.8636 0.8160
H 2.5850 0.1195 -0.1178
H 1.7725 -1.0012 -1.2204
H 2.4581 -1.5591 1.5680
H 1.7256 -2.5994 0.5317

N=C(CC(N)=O)OCF, C4H7FN2O2:

Harmonic vibrations (cm^-1): 27, 52, 81, 112, 198, 229, 310, 366, 394, 486, 530, 565, 633, 658, 731, 899, 913, 928, 984, 1052, 1073, 1100, 1138, 1197, 1219, 1269, 1323, 1382, 1432, 1464, 1469, 1517, 1632, 1729, 1778, 3059, 3104, 3115, 3180, 3494, 3609, 3752
Zero-point energy: 3.359 eV
Entropy at 298.15 K (vibrations below 60 cm^-1 counted as 60): 407.1 J/(mol K)
Rotational constants (GHz): 4.052, 0.763, 0.716

16
N=C(CC(N)=O)OCF
N 0.6548 0.8323 -1.2997
C -0.1549 0.5303 -0.3877
C -0.4824 -0.8144 0.2114
C 0.5667 -1.8745 -0.0477
N 0.8413 -2.6780 1.0081
O 1.0970 -2.0240 -1.1329
O -0.9432 1.4694 0.2239
C -0.7507 2.7903 -0.1773
F 0.2942 3.3323 0.5220
H 1.1109 -0.0115 -1.6380
H -1.4180 -1.1628 -0.2310
H -0.6662 -0.6790 1.2758
H 1.5411 -3.3879 0.8897
H 0.4767 -2.4952 1.9219
H -1.6536 3.3263 0.0963
H -0.5137 2.8463 -1.2348

N=C(CC1CC1)OCN, C6H12N2O:

Harmonic vibrations (cm^-1): 49, 71, 113, 140, 182, 282, 305, 374, 400, 435, 506, 588, 678, 784, 814, 835, 841, 870, 880, 915, 946, 952, 982, 1028, 1055, 1081, 1110, 1143, 1160, 1174, 1205, 1228, 1272, 1294, 1300, 1389, 1406, 1428, 1460, 1469, 1478, 1502, 1521, 1668, 1698, 3039, 3085, 3098, 3143, 3150, 3161, 3162, 3230, 3244, 3520, 3533, 3626
Zero-point energy: 5.022 eV
Entropy at 298.15 K (vibrations below 60 cm^-1 counted as 60): 402.1 J/(mol K)
Rotational constants (GHz): 5.157, 0.726, 0.685

21
N=C(CC1CC1)OCN
N -0.2870 -1.3189 0.5639
C 0.3398 -0.2128 0.5757
C 0.1920 0.9453 -0.3778
C -0.9935 0.8391 -1.2929
C -0.8985 -0.0189 -2.5262
C -0.9280 1.4791 -2.6486
O 1.2775 0.0568 1.5000
C 1.5745 -1.0202 2.4296
N 0.5718 -1.2878 3.3966
H -0.9268 -1.3315 -0.2235
H 1.1119 1.0057 -0.9655
H 0.1510 1.8611 0.2140
H -1.9582 0.8635 -0.8031
H 0.0420 -0.5185 -2.7069
H -1.7731 -0.5687 -2.8384
H -1.8239 1.9364 -3.0381
H -0.0086 1.9781 -2.9171
H 1.7585 -1.9166 1.8443
H 2.4849 -0.6836 2.9146
H 0.3635 -0.4753 3.9572
H -0.2697 -1.6122 2.9422

N=C(CC1CCC1)OCCF, C8H14FNO:

Harmonic vibrations (cm^-1): 22, 55, 57, 71, 123, 156, 181, 237, 306, 322, 394, 427, 505, 575, 642, 705, 776, 802, 849, 866, 895, 906, 919, 938, 972, 976, 988, 1069, 1078, 1105, 1126, 1133, 1149, 1154, 1201, 1217, 1258, 1265, 1268, 1269, 1276, 1297, 1306, 1327, 1379, 1393, 1426, 1451, 1479, 1483, 1491, 1500, 1507, 1518, 1705, 3043, 3048, 3052, 3057, 3066, 3071, 3074, 3098, 3110, 3116, 3119, 3126, 3135, 3527
Zero-point energy: 5.898 eV
Entropy at 298.15 K (vibrations below 60 cm^-1 counted as 60): 452.7 J/(mol K)
Rotational constants (GHz): 1.708, 0.557, 0.475

25
N=C(CC1CCC1)OCCF
N 1.3859 -1.3304 -1.5362
C 0.7209 -1.1343 -0.4720
C 1.1354 -0.4082 0.7742
C 0.3658 0.8914 0.9353
C 0.7945 1.8739 2.0463
C 0.4781 3.0311 1.0730
C 0.6052 2.0221 -0.0898
O -0.5507 -1.5693 -0.3659
C -1.0938 -2.1777 -1.5335
C -2.5186 -2.5312 -1.2343
F -3.2820 -1.3826 -1.1044
H 2.3131 -0.9326 -1.4373
H 0.9565 -1.0551 1.6354
H 2.2050 -0.2008 0.7212
H -0.7010 0.6802 1.0105
H 1.8673 1.8012 2.2316
H 0.2651 1.8353 2.9957
H 1.1410 3.8926 1.0746
H -0.5496 3.3712 1.1871
H 1.6282 1.9865 -0.4685
H -0.0817 2.1067 -0.9285
H -0.5267 -3.0748 -1.7866
H -1.0283 -1.4875 -2.3735
H -2.5957 -3.0887 -0.3021
H -2.9339 -3.1188 -2.0525

N=C(CC1CCC1)OCN, C7H14N2O:

Harmonic vibrations (cm^-1): 27, 61, 79, 100, 153, 157, 232, 310, 374, 388, 402, 468, 572, 635, 705, 775, 801, 814, 858, 891, 915, 937, 937, 946, 971, 979, 988, 1068, 1112, 1130, 1139, 1190, 1201, 1216, 1258, 1260, 1264, 1269, 1275, 1296, 1327, 1380, 1384, 1392, 1447, 1479, 1483, 1491, 1518, 1518, 1678, 1698, 3042, 3050, 3053, 3069, 3069, 3088, 3097, 3115, 3117, 3133, 3145, 3522, 3532, 3622
Zero-point energy: 5.803 eV
Entropy at 298.15 K (vibrations below 60 cm^-1 counted as 60): 431.4 J/(mol K)
Rotational constants (GHz): 2.565, 0.636, 0.590

24
N=C(CC1CCC1)OCN
N -0.6678 -2.3662 0.1907
C -0.5839 -1.2592 -0.4309
C -1.3032 0.0267 -0.1361
C -0.3507 1.0823 0.3974
C 0.3267 0.8458 1.7657
C 0.1724 2.3574 2.0444
C -0.9353 2.3927 0.9685
O 0.2536 -1.1139 -1.4734
C 1.0467 -2.2812 -1.8111
N 1.8923 -1.9999 -2.9151
H -1.3438 -2.2834 0.9420
H -1.7776 0.3839 -1.0521
H -2.0855 -0.1690 0.5987
H 0.4062 1.3080 -0.3544
H 1.3255 0.4157 1.7753
H -0.3196 0.2566 2.4184
H 1.0533 2.9085 1.7198
H -0.0877 2.6657 3.0539
H -0.9912 3.2576 0.3110
H -1.9166 2.2155 1.4112
H 0.3662 -3.0954 -2.0453
H 1.6320 -2.5541 -0.9369
H 2.5302 -1.2457 -2.7080
H 1.3578 -1.7483 -3.7336